Geometry (computed, gas phase, Å, at the energy minimum):

29
C9H18OS
H 1.6878 1.2407 0.4025
H -0.7120 3.9262 1.5418
C 0.4829 -3.9498 -0.8165
H -0.2646 -4.4648 -1.4196
C -0.3634 4.0347 0.5132
H -1.3962 -2.2934 -1.8018
H 0.5146 -1.1830 1.2750
C 1.3242 2.1936 0.7823
H 0.8711 -4.6548 -0.0819
O -0.5496 0.4915 -0.6125
H -1.1878 4.4253 -0.0828
C -0.6656 -1.7649 -1.1917
C 0.9311 -2.0424 0.7495
H -0.9473 -3.0374 0.4929
H -1.8806 2.0615 -0.5374
C -1.3403 -0.5768 -0.5697
H 1.0369 2.0558 1.8269
C 0.1363 2.6998 -0.0253
H -1.3110 1.4835 1.0299
H 1.7727 -1.6926 0.1474
H 0.4373 4.7729 0.5101
H 1.3074 -3.6627 -1.4720
S -2.8226 -0.6303 0.1153
H 2.1438 2.9107 0.7533
H 1.3164 -2.7375 1.4951
H 0.1476 -1.4164 -1.8318
C -0.1069 -2.7249 -0.1315
H 0.4420 2.8294 -1.0666
C -1.0042 1.7059 0.0057
SMILES: CC(C)COC(=S)CC(C)C